## Computed bond dissociation enthalpies (gas phase, 298.15 K, ±0.5 kcal/mol)

### CSc1cc(F)[nH]n1

| bond | radicals formed | bond dissociation enthalpy (kcal/mol) |
| --- | --- | --- |
| C-F | CSc1c[c][nH]n1 + [F] (fluorine atom) | 128.0 |
| C-H | CSc1[c]c(F)[nH]n1 + [H] (hydrogen atom) | 122.6 |
| C-H | [CH2]Sc1cc(F)[nH]n1 + [H] (hydrogen atom) | 95.1 |
| N-H | CSC1=N[N]C(F)=C1 + [H] (hydrogen atom) | 92.8 |
| C-S | C[S] + Fc1c[c]n[nH]1 | 91.2 |
| C-S | [CH3] (methyl radical) + Fc1cc([S])n[nH]1 | 69.1 |

### CSc1cc(O)[nH]n1

| bond | radicals formed | bond dissociation enthalpy (kcal/mol) |
| --- | --- | --- |
| C-H | CSc1[c]c(O)[nH]n1 + [H] (hydrogen atom) | 121.6 |
| C-O | CSc1c[c][nH]n1 + [OH] (hydroxyl radical) | 115.9 |
| C-H | [CH2]Sc1cc(O)[nH]n1 + [H] (hydrogen atom) | 94.9 |
| C-S | C[S] + Oc1c[c]n[nH]1 | 91.1 |
| N-H | CSC1=N[N]C(O)=C1 + [H] (hydrogen atom) | 89.2 |
| O-H | CSc1cc([O])[nH]n1 + [H] (hydrogen atom) | 76.6 |
| C-S | [CH3] (methyl radical) + Oc1cc([S])n[nH]1 | 68.2 |